Calculated positions (bohr) and forces (hartree/bohr, ±0.00018), distorted molecules. Atoms in the order of the SMILES, hydrogens last

## C=C(Br)/C=C/C1CCC1

Energy above the relaxed shape: 0.0969 hartree

{"atoms": ["C", "C", "Br", "C", "C", "C", "C", "C", "C", "H", "H", "H", "H", "H", "H", "H", "H", "H", "H", "H"],
 "positions": [[-3.564, -1.057, 6.207], [-3.802, -1.033, 3.961], [-6.645, -1.64, 1.862], [-1.418, -0.416, 2.74], [-0.99, -0.248, 0.253], [1.486, 0.396, -0.891], [2.571, -1.379, -2.958], [3.523, 0.98, -4.382], [1.577, 2.547, -2.879], [-2.498, -0.852, 7.679], [-5.896, -1.655, 7.311], [0.121, -0.075, 4.053], [-2.536, -0.589, -1.052], [2.903, 0.724, 0.572], [3.94, -2.795, -2.368], [1.043, -2.304, -3.983], [5.448, 1.457, -3.838], [3.382, 0.986, -6.432], [-0.218, 2.666, -3.883], [2.11, 4.421, -2.228]],
 "forces": [[-0.1904, -0.0524, 0.1872], [0.0275, 0.0138, -0.1994], [0.0027, 0.0002, 0.0107], [0.0095, 0.0034, -0.0356], [0.0027, 0.0009, 0.0015], [0.0001, -0.0002, -0.0007], [0.0003, 0.0, 0.0004], [0.0, -0.0001, -0.0001], [0.0, 0.0003, -0.0003], [0.0806, 0.0171, 0.0647], [0.0669, 0.017, -0.027], [-0.0001, 0.0001, -0.0014], [0.0001, -0.0001, 0.0001], [-0.0001, 0.0, 0.0], [0.0, -0.0001, -0.0002], [-0.0002, 0.0, -0.0001], [0.0002, 0.0, 0.0], [0.0002, 0.0001, 0.0], [0.0, 0.0, 0.0], [0.0001, 0.0003, 0.0]]}

## C=C[C@H](N)O/C=C\C(C)C

Energy above the relaxed shape: 0.0532 hartree

{"atoms": ["C", "C", "C", "N", "O", "C", "C", "C", "C", "C", "H", "H", "H", "H", "H", "H", "H", "H", "H", "H", "H", "H", "H", "H", "H"],
 "positions": [[-5.81, -0.935, 4.525], [-3.621, -0.403, 3.658], [-2.714, 2.071, 2.71], [-4.832, 3.517, 1.892], [-0.932, 1.795, 0.824], [1.349, 0.901, 1.451], [3.124, -0.266, -0.147], [2.69, -0.869, -2.657], [3.278, -3.636, -3.277], [4.086, 0.674, -4.564], [-6.382, -2.858, 5.204], [-7.465, 0.463, 4.374], [-2.132, -1.904, 3.795], [-1.609, 3.016, 4.277], [-5.627, 2.697, 0.485], [-4.027, 5.249, 1.212], [2.052, 1.359, 3.421], [4.987, -0.658, 0.721], [0.552, -0.639, -3.077], [5.241, -4.054, -2.767], [2.126, -4.938, -1.904], [2.79, -4.252, -5.118], [3.635, 0.259, -6.444], [6.14, 0.656, -4.264], [3.584, 2.838, -4.336]],
 "forces": [[-0.1071, -0.0104, 0.0172], [0.0799, -0.0236, -0.0075], [-0.0053, 0.007, 0.0427], [0.0545, 0.0742, 0.0262], [0.0131, -0.0094, -0.0491], [0.0704, -0.0174, 0.0059], [-0.0243, 0.0437, 0.1063], [-0.0582, -0.0348, -0.0885], [-0.0167, -0.0298, 0.0655], [0.0105, 0.0802, 0.0265], [0.0118, 0.0214, -0.0059], [0.0301, -0.0205, 0.0062], [-0.0118, 0.016, -0.0036], [-0.0204, -0.0012, -0.0082], [-0.0234, -0.0249, -0.0414], [-0.0241, -0.0322, 0.0115], [-0.0143, -0.0055, -0.0211], [-0.0138, 0.0034, -0.0043], [0.0314, -0.0001, 0.0071], [0.0, 0.0003, -0.0089], [0.0183, 0.0228, -0.0239], [0.0004, 0.0007, -0.0203], [-0.0049, -0.013, -0.0272], [-0.0036, -0.0066, -0.0024], [0.0075, -0.0401, -0.0026]]}